Reaction enthalpies from bond strengths, calculated (isolated molecules, 298.15 K, bond dissociation enthalpies in kJ/mol, machine-learned potential, ±2 kJ/mol)

COC(CO)(CS)OC + methane (C) → methanethiol (CS) + COC(C)(CO)OC
Broken: S-C in COC(CO)(CS)OC 316.6, C-H in methane (C) 438.0
Formed: S-C in methanethiol (CS) 311.1, C-H in COC(C)(CO)OC 432.9
ΔH = 754.6 - 744.0 = 10.6 kJ/mol